Conformers, computed (isolated molecules, atoms numbered as in the SMILES, hydrogens last, ±0.1 kcal/mol):

CC(=O)Oc1cccc(C(=O)OCC(F)(F)F)c1:

{"conformer": "1", "shape": "C1-C2-O4-C5 -178°; C2-O4-C5-C6 61°; C8-C9-C10-O11 -1°; C9-C10-O12-C13 180°; C10-O12-C13-C14 -178°", "energy_above_the_lowest_kcal_per_mol": 0.00}
{"conformer": "2", "shape": "C1-C2-O4-C5 -180°; C2-O4-C5-C6 -107°; C8-C9-C10-O11 2°; C9-C10-O12-C13 -180°; C10-O12-C13-C14 -178°", "energy_above_the_lowest_kcal_per_mol": 0.15}
{"conformer": "3", "shape": "C1-C2-O4-C5 -179°; C2-O4-C5-C6 -90°; C8-C9-C10-O11 -178°; C9-C10-O12-C13 180°; C10-O12-C13-C14 -180°", "energy_above_the_lowest_kcal_per_mol": 0.21}
{"conformer": "4", "shape": "C1-C2-O4-C5 179°; C2-O4-C5-C6 123°; C8-C9-C10-O11 0°; C9-C10-O12-C13 -177°; C10-O12-C13-C14 103°", "energy_above_the_lowest_kcal_per_mol": 0.31}
{"conformer": "5", "shape": "C1-C2-O4-C5 179°; C2-O4-C5-C6 58°; C8-C9-C10-O11 178°; C9-C10-O12-C13 177°; C10-O12-C13-C14 -102°", "energy_above_the_lowest_kcal_per_mol": 0.31}

C[C@H]1CC[C@]2(S(C)(=O)=O)NCO[C@H]12:

{"conformer": "1", "shape": "C4-C5-S6-C7 -72°", "energy_above_the_lowest_kcal_per_mol": 0.00}
{"conformer": "2", "shape": "C4-C5-S6-C7 -63°", "energy_above_the_lowest_kcal_per_mol": 0.28}
{"conformer": "3", "shape": "C4-C5-S6-C7 -57°; hydrogen bond N10-H···O9 2.24 Å", "energy_above_the_lowest_kcal_per_mol": 0.73}
{"conformer": "4", "shape": "C4-C5-S6-C7 -171°", "energy_above_the_lowest_kcal_per_mol": 1.88}
{"conformer": "5", "shape": "C4-C5-S6-C7 164°", "energy_above_the_lowest_kcal_per_mol": 2.42}

C[C@H]1CC[C@@]2(S(C)(=O)=O)NCO[C@@H]12:

{"conformer": "1", "shape": "C4-C5-S6-C7 170°", "energy_above_the_lowest_kcal_per_mol": 0.00}
{"conformer": "2", "shape": "C4-C5-S6-C7 58°; hydrogen bond N10-H···O9 2.29 Å", "energy_above_the_lowest_kcal_per_mol": 0.53}
{"conformer": "3", "shape": "C4-C5-S6-C7 178°", "energy_above_the_lowest_kcal_per_mol": 2.27}
{"conformer": "4", "shape": "C4-C5-S6-C7 54°", "energy_above_the_lowest_kcal_per_mol": 2.49}
{"conformer": "5", "shape": "C4-C5-S6-C7 -66°", "energy_above_the_lowest_kcal_per_mol": 2.74}

O=C(CC(F)(F)F)c1nc2ccccc2[nH]1:

{"conformer": "1", "shape": "O1-C2-C3-C4 1°; C2-C3-C4-F5 180°; O1-C2-C8-N9 180°", "energy_above_the_lowest_kcal_per_mol": 0.00}
{"conformer": "2", "shape": "O1-C2-C3-C4 -80°; C2-C3-C4-F5 -176°; O1-C2-C8-N9 -175°", "energy_above_the_lowest_kcal_per_mol": 0.21}